Distorted molecules: calculated positions (Å) and forces (eV/Å, ±0.009); atoms in the order of the SMILES, hydrogens last

## CC(=O)OOC(=O)CCc1ccccc1

Energy above the relaxed shape: 6.97 eV

atom  x (Å)  y (Å)  z (Å)  Fx (eV/Å)  Fy (eV/Å)  Fz (eV/Å)
C1    1.30   -3.73  -2.87  -4.72      -4.43      -2.99
C2    0.83   -2.37  -2.82  1.97       5.77       -6.98
O3    1.27   -1.56  -3.81  -2.55      -3.43      5.79
O4    -0.10  -2.08  -1.91  0.16       -0.58      0.57
O5    -0.56  -0.74  -1.84  1.04       1.32       -0.31
C6    0.54   0.12   -1.24  0.81       -10.30     -0.43
O7    1.48   -0.47  -0.87  1.57       -0.04      0.39
C8    0.18   1.37   -1.15  -3.46      6.75       -1.31
C9    0.63   2.11   0.04   -3.57      -0.97      2.95
C10   -0.12  1.69   1.37   0.09       -0.12      -2.04
C11   -1.38  2.12   1.68   2.62       6.84       -10.30
C12   -2.10  1.73   2.63   -8.25      -0.12      5.45
C13   -1.66  0.83   3.43   4.68       -7.91      4.87
C14   -0.29  0.18   3.13   -8.11      -1.94      8.41
C15   0.27   0.61   2.15   11.16      1.99       -8.95
H16   1.30   -4.23  -3.97  0.81       2.08       2.25
H17   2.13   -3.92  -2.32  2.72       -0.50      1.44
H18   0.48   -4.48  -2.54  1.13       1.38       0.47
H19   0.61   1.82   -2.04  0.17       0.53       -0.51
H20   -0.89  1.40   -1.34  -0.25      0.49       0.20
H21   1.61   2.00   0.16   3.81       -0.60      0.62
H22   0.45   3.11   -0.11  -0.53      2.39       -0.33
H23   -1.92  2.94   0.93   1.72       -1.93      1.84
H24   -3.16  2.04   2.84   1.07       0.26       -0.68
H25   -2.09  0.21   4.30   -0.13      1.94       -1.56
H26   0.02   -0.66  3.73   0.08       0.06       0.16
H27   1.57   0.16   1.82   -4.06      1.08       0.95

## O=C(O)C/C=C\[C@H]1C[C@H]1C(F)(F)F

Energy above the relaxed shape: 10.33 eV

atom  x (Å)  y (Å)  z (Å)  Fx (eV/Å)  Fy (eV/Å)  Fz (eV/Å)
O1    2.28   2.01   -0.15  1.93       -2.29      0.21
C2    2.82   0.91   -0.36  -3.75      1.84       -0.66
O3    3.61   0.76   -1.44  -6.72      -26.38     8.83
C4    2.26   -0.40  0.23   4.66       -1.74      -14.56
C5    1.13   -0.94  -0.74  5.18       -2.61      -0.26
C6    -0.13  -0.72  -0.82  3.14       2.40       1.46
C7    -0.48  0.31   -0.04  -8.11      6.50       5.95
C8    -1.88  1.32   -0.26  1.52       -15.28     -3.13
C9    -1.95  0.08   0.85   5.66       9.73       2.72
C10   -2.68  -1.10  0.93   4.14       3.63       2.19
F11   -2.62  -1.54  -0.21  -3.13      -4.87      -6.95
F12   -3.75  -0.80  1.53   -4.86      -1.36      0.89
F13   -1.94  -1.86  1.68   0.56       -3.52      2.57
H14   3.80   1.43   -1.64  7.38       26.39      -8.39
H15   3.11   -1.06  0.28   -0.11      -0.72      -0.25
H16   1.98   -0.24  1.03   -5.18      2.89       13.79
H17   1.48   -1.74  -1.36  0.55       -0.36      -0.21
H18   -0.75  -1.21  -1.39  -3.19      -2.66      -3.22
H19   0.05   1.06   0.58   1.00       -1.56      -0.62
H20   -2.02  2.14   0.14   -1.10      8.18       3.10
H21   -2.37  0.73   -1.08  -0.08      2.29       0.24
H22   -1.93  0.46   2.07   0.51       -0.51      -3.69

## O=C(O)CC(=O)OO[N+](=O)[O-]

Energy above the relaxed shape: 0.18 eV

atom  x (Å)  y (Å)  z (Å)  Fx (eV/Å)  Fy (eV/Å)  Fz (eV/Å)
O1    -1.15  1.92   -1.05  -0.19      0.97       0.97
C2    -0.98  0.90   -1.62  0.40       -1.32      -1.68
O3    -1.21  0.75   -2.96  0.84       -2.25      1.32
C4    -0.45  -0.42  -1.07  -1.84      1.33       1.62
C5    -0.24  -0.27  0.42   0.10       -0.12      -0.32
O6    -0.98  -0.55  1.30   -0.40      -0.16      0.14
O7    1.00   0.28   0.61   0.50       0.25       0.27
O8    1.21   0.57   1.98   -0.08      -0.11      -0.16
N9    1.62   -0.70  2.67   0.24       -0.81      -1.15
O10   1.71   -1.68  1.97   -0.16      0.55       0.40
O11   1.82   -0.51  3.81   -0.05      0.29       0.59
H12   -1.50  1.57   -3.27  -0.85      2.28       -0.92
H13   -1.20  -1.16  -1.23  -0.35      -0.42      -0.09
H14   0.41   -0.68  -1.58  1.83       -0.48      -0.99